Conformers, computed (gas phase, atoms numbered as in the SMILES, hydrogens last, from a machine-learned potential, ±0.1 kcal/mol)

COC/C(=C\C(C)C)C1CC1:

conformer: shape | ΔE (kcal/mol)
1: C1-O2-C3-C4 69°; O2-C3-C4-C5 -118°; C4-C5-C6-C7 -122°; C3-C4-C9-C10 85° | 0.00
2: C1-O2-C3-C4 173°; O2-C3-C4-C5 115°; C4-C5-C6-C7 -126°; C3-C4-C9-C10 -154° | 0.52
3: C1-O2-C3-C4 -176°; O2-C3-C4-C5 -117°; C4-C5-C6-C7 -130°; C3-C4-C9-C10 81° | 0.57
4: C1-O2-C3-C4 -176°; O2-C3-C4-C5 -88°; C4-C5-C6-C7 125°; C3-C4-C9-C10 -149° | 0.85
5: C1-O2-C3-C4 65°; O2-C3-C4-C5 57°; C4-C5-C6-C7 129°; C3-C4-C9-C10 86° | 1.00

COC/C(=C/C(F)F)C1CC1:

1: C1-O2-C3-C4 -178°; O2-C3-C4-C5 3°; C4-C5-C6-F7 -107°; C3-C4-C9-C10 -135° | 0.00
2: C1-O2-C3-C4 82°; O2-C3-C4-C5 11°; C4-C5-C6-F7 134°; C3-C4-C9-C10 -65° | 0.26
3: C1-O2-C3-C4 -175°; O2-C3-C4-C5 -124°; C4-C5-C6-F7 -138°; C3-C4-C9-C10 66° | 0.50
4: C1-O2-C3-C4 -84°; O2-C3-C4-C5 -8°; C4-C5-C6-F7 135°; C3-C4-C9-C10 -137° | 0.55
5: C1-O2-C3-C4 74°; O2-C3-C4-C5 -105°; C4-C5-C6-F7 -115°; C3-C4-C9-C10 -124° | 1.08